**Geometry (calculated, gas phase, Å, at the energy minimum)**

22
C9H11FSi
C -0.200 -1.505 -2.904
H 1.372 2.869 3.647
H 1.960 0.822 2.545
H 0.810 1.835 -0.990
H 1.440 0.943 0.385
H -1.476 1.874 0.074
C 0.147 -0.187 -0.897
H -0.185 -1.614 -3.978
H -0.298 -1.192 0.946
C -0.262 -1.280 -0.132
Si 0.848 1.582 3.146
H 0.482 0.524 -2.891
H 0.328 0.822 4.300
F -0.955 -3.718 -2.698
C -0.633 -2.477 -0.730
C 0.170 -0.315 -2.283
C -0.563 1.656 0.622
C -0.594 -2.564 -2.111
H -1.452 2.277 2.375
C -0.538 1.875 1.945
H -0.950 -3.330 -0.148
C 0.548 1.104 -0.222

Structure: Fc1ccc(C/C=C\[SiH3])cc1